**Reaction enthalpies from bond strengths (calculated, isolated molecules, 298.15 K, bond dissociation enthalpies in kJ/mol, ±2 kJ/mol)**

COC(=O)CNC(=O)C(N)O + C (methane) → CC(=O)C(N)O + COC(=O)CN; broken C-N in COC(=O)CNC(=O)C(N)O 431.6, C-H in C (methane) 438.0; formed C-C in CC(=O)C(N)O 372.0, N-H in COC(=O)CN 420.9; ΔH 869.6 - 792.9 = 76.7 kJ/mol